# Computed bonds broken and formed (gas phase, 298.15 K, bond dissociation enthalpies in kJ/mol, ±2 kJ/mol)

CC(=O)NCC(F)(F)F + O -> OC(F)(F)F + CNC(C)=O
Broken: C-C in CC(=O)NCC(F)(F)F 388.7, O-H in O 496.4
Formed: C-O in OC(F)(F)F 479.6, C-H in CNC(C)=O 391.9
ΔH = 885.1 - 871.5 = 13.6 kJ/mol

CC(=O)NCC1CC1 + F -> CC(=O)NF + CC1CC1
Broken: N-C in CC(=O)NCC1CC1 389.5, F-H in F 570.3
Formed: N-F in CC(=O)NF 300.9, C-H in CC1CC1 412.2
ΔH = 959.8 - 713.1 = 246.7 kJ/mol

CC(=O)NCF + O -> CO + O=CNCF
Broken: C-C in CC(=O)NCF 372.7, O-H in O 496.4
Formed: C-O in CO 384.1, C-H in O=CNCF 395.3
ΔH = 869.1 - 779.4 = 89.7 kJ/mol